# Reaction enthalpies from bond strengths (calculated, gas phase, 298.15 K, bond dissociation enthalpies in kJ/mol, from a machine-learned potential, ±2 kJ/mol)

CSCC=NCNC(C)=O + F → CC(=O)NF + CN=CCSC
Broken: N-C in CSCC=NCNC(C)=O 360, F-H in F 570
Formed: N-F in CC(=O)NF 301, C-H in CN=CCSC 371
ΔH = 930 - 672 = 258 kJ/mol

CSC1CCN(Cl)C1 + [H][H] → Cl + CSC1CCNC1
Broken: Cl-N in CSC1CCN(Cl)C1 233, H-H in [H][H] 435
Formed: Cl-H in Cl 431, N-H in CSC1CCNC1 385
ΔH = 668 - 816 = -148 kJ/mol